**Computed effects of one substituent (gas phase, 298.15 K, from a machine-learned potential, ±0.5 kcal/mol)**

Bond dissociation enthalpy

substituent: molecule | product | bond dissociation enthalpy (kcal/mol)
methoxy: COCSSCC(C)(C)C | COCSS[CH]C(C)(C)C + [H] | 95.8
fluoromethyl: CC(C)(C)CSSCCF | CC(C)(C)[CH]SSCCF + [H] | 94.4
dimethylphosphino: CP(C)CSSCC(C)(C)C | CP(C)CSS[CH]C(C)(C)C + [H] | 94.3
methoxycarbonyl: COC(=O)CSSCC(C)(C)C | COC(=O)CSS[CH]C(C)(C)C + [H] | 94.7
methylsulfonyl: CC(C)(C)CSSCS(C)(=O)=O | CC(C)(C)[CH]SSCS(C)(=O)=O + [H] | 95.2
tert-butyl: CC(C)(C)CSSCC(C)(C)C | CC(C)(C)[CH]SSCC(C)(C)C + [H] | 93.9
mercapto: CC(C)(C)CSSCS | CC(C)(C)[CH]SSCS + [H] | 94.6
H: CSSCC(C)(C)C | CSS[CH]C(C)(C)C + [H] | 94.9

methoxycarbonyl: COC(=O)c1ccon1 | COC(=O)c1c[c]on1 + [H] | 119.4
nitro: O=[N+]([O-])c1ccon1 | O=[N+]([O-])c1c[c]on1 + [H] | 119.9
difluoromethyl: FC(F)c1ccon1 | FC(F)c1c[c]on1 + [H] | 119.5
carboxymethyl: O=C(O)Cc1ccon1 | O=C(O)Cc1c[c]on1 + [H] | 118.8
isopropenyl: C=C(C)c1ccon1 | C=C(C)c1c[c]on1 + [H] | 118.6
dimethylphosphino: CP(C)c1ccon1 | CP(C)c1c[c]on1 + [H] | 117.4
isopropyl: CC(C)c1ccon1 | CC(C)c1c[c]on1 + [H] | 118.1
dihydroxyboryl: OB(O)c1ccon1 | OB(O)c1c[c]on1 + [H] | 119.0
bromo: Brc1ccon1 | Brc1c[c]on1 + [H] | 118.7
allyl: C=CCc1ccon1 | C=CCc1c[c]on1 + [H] | 118.3
hydroxy: Oc1ccon1 | Oc1c[c]on1 + [H] | 118.5
ethyl: CCc1ccon1 | CCc1c[c]on1 + [H] | 118.1
carboxy: O=C(O)c1ccon1 | O=C(O)c1c[c]on1 + [H] | 119.9
propargyl: C#CCc1ccon1 | C#CCc1c[c]on1 + [H] | 118.6
phenoxy: c1ccc(Oc2ccon2)cc1 | [c]1cc(Oc2ccccc2)no1 + [H] | 118.3
H: c1cnoc1 | [c]1ccno1 + [H] | 118.9
phenyl: c1ccc(-c2ccon2)cc1 | [c]1cc(-c2ccccc2)no1 + [H] | 118.7
methylsulfinyl: CS(=O)c1ccon1 | CS(=O)c1c[c]on1 + [H] | 119.2
vinyl: C=Cc1ccon1 | C=Cc1c[c]on1 + [H] | 118.6
cyclobutyl: c1cc(C2CCC2)no1 | [c]1cc(C2CCC2)no1 + [H] | 118.1

Proton affinity

substituent: molecule | product | proton affinity (kcal/mol)
methoxy: CONC(=S)Nc1ccc(C(F)(F)F)cc1 | CONC(=[SH+])Nc1ccc(C(F)(F)F)cc1 | 215.4
cyclopropyl: FC(F)(F)c1ccc(NC(=S)NC2CC2)cc1 | FC(F)(F)c1ccc(NC(=[SH+])NC2CC2)cc1 | 222.0
H: NC(=S)Nc1ccc(C(F)(F)F)cc1 | NC(=[SH+])Nc1ccc(C(F)(F)F)cc1 | 215.6
acetyl: CC(=O)NC(=S)Nc1ccc(C(F)(F)F)cc1 | CC(=O)NC(=[SH+])Nc1ccc(C(F)(F)F)cc1 | 213.1
cyclobutyl: FC(F)(F)c1ccc(NC(=S)NC2CCC2)cc1 | FC(F)(F)c1ccc(NC(=[SH+])NC2CCC2)cc1 | 221.2
hydroxymethyl: OCNC(=S)Nc1ccc(C(F)(F)F)cc1 | OCNC(=[SH+])Nc1ccc(C(F)(F)F)cc1 | 216.6
methylsulfonyl: CS(=O)(=O)NC(=S)Nc1ccc(C(F)(F)F)cc1 | CS(=O)(=O)NC(=[SH+])Nc1ccc(C(F)(F)F)cc1 | 209.7
methoxymethyl: COCNC(=S)Nc1ccc(C(F)(F)F)cc1 | COCNC(=[SH+])Nc1ccc(C(F)(F)F)cc1 | 219.8